Bonds broken and formed (computed, isolated molecules, 298.15 K, bond dissociation enthalpies in kJ/mol, ±2 kJ/mol)

NC(=O)C1CC([N+](=O)[O-])CCC1=O + CCl → CC(N)=O + O=C1CCC([N+](=O)[O-])CC1Cl
Broken: C-C in NC(=O)C1CC([N+](=O)[O-])CCC1=O 333, C-Cl in CCl 350
Formed: C-C in CC(N)=O 367, C-Cl in O=C1CCC([N+](=O)[O-])CC1Cl 310
ΔH = 683 - 677 = 6 kJ/mol

N=CCCC(=O)O + [H][H] → O + N=CCCC=O
Broken: O-C in N=CCCC(=O)O 460, H-H in [H][H] 435
Formed: O-H in O 496, C-H in N=CCCC=O 376
ΔH = 895 - 872 = 23 kJ/mol

CC(C)CCC(C)Cc1ccccc1 + [H][H] → CCCCC(C)Cc1ccccc1 + C
Broken: C-C in CC(C)CCC(C)Cc1ccccc1 368, H-H in [H][H] 435
Formed: C-H in CCCCC(C)Cc1ccccc1 411, C-H in C 438
ΔH = 803 - 849 = -46 kJ/mol

C#CCCCCCC1CC1 + ClCl → C#CCCCCC(Cl)C1CC1 + Cl
Broken: C-H in C#CCCCCCC1CC1 407, Cl-Cl in ClCl 242
Formed: C-Cl in C#CCCCCC(Cl)C1CC1 352, H-Cl in Cl 431
ΔH = 649 - 783 = -134 kJ/mol